Tautomers (calculated, gas phase, 298.15 K, machine-learned potential, ±0.02 eV)

tautomer A: tautomer B; ΔH (A to B) (eV); ΔG (A to B) (eV); B at equilibrium (%)
CC(C)CC(=O)CC(O)c1ccccc1: CC(C)CC(O)=CC(O)c1ccccc1; 0.481; 0.503; <1
CC(C)CC(=O)CC(O)c1ccccc1: CC(C)C=C(O)CC(O)c1ccccc1; 0.471; 0.465; <1
CC(O)CC(=O)CN(C)C: CC(O)C=C(O)CN(C)C; 0.404; 0.406; <1
CC(O)CC(=O)CN(C)C: CC(O)CC(O)=CN(C)C; 0.262; 0.251; <1